Bond strengths (calculated, gas phase, 298.15 K, some bonds left out, ±2 kJ/mol)

OCCN(O)C1CCCCC1:

bond: radicals formed; bond dissociation enthalpy (kJ/mol)
C-O: hydroxyl radical, [OH] + [CH2]CN(O)C1CCCCC1; 405.3
C-C: [CH2]O + [CH2]N(O)C1CCCCC1; 348.2
C-N: [CH2]CO + O[N]C1CCCCC1; 289.2
N-O: OCC[N]C1CCCCC1 + hydroxyl radical, [OH]; 254.4
C-N: OCC[N]O + [CH]1CCCCC1; 287.1
C-H: O[CH]CN(O)C1CCCCC1 + hydrogen atom, [H]; 395.2
C-H: OC[CH]N(O)C1CCCCC1 + hydrogen atom, [H]; 394.8
O-H: [O]N(CCO)C1CCCCC1 + hydrogen atom, [H]; 300.2
C-H: OCCN(O)[C]1CCCCC1 + hydrogen atom, [H]; 402.1
C-H: OCCN(O)C1[CH]CCCC1 + hydrogen atom, [H]; 417.4
C-H: OCCN(O)C1C[CH]CCC1 + hydrogen atom, [H]; 413.5
C-H: OCCN(O)C1CC[CH]CC1 + hydrogen atom, [H]; 415.6

OCCN1CCCC1:

C-O: hydroxyl radical, [OH] + [CH2]CN1CCCC1; 402.9
C-C: [CH2]O + [CH2]N1CCCC1; 339.7
C-N: [CH2]CO + C1CC[N]C1; 336.4
O-H: [O]CCN1CCCC1 + hydrogen atom, [H]; 440.4
C-H: O[CH]CN1CCCC1 + hydrogen atom, [H]; 392.6
C-H: OC[CH]N1CCCC1 + hydrogen atom, [H]; 392.3
C-H: OCCN1[CH]CCC1 + hydrogen atom, [H]; 383.5
C-H: OCCN1C[CH]CC1 + hydrogen atom, [H]; 407.9